A distorted molecule, computed positions (Å) and forces (eV/Å, ±0.009). Atoms in the order of the SMILES, hydrogens last

O=C(O)/C=C/C(F)F:

Energy above the relaxed shape: 0.728 eV

Positions:
O1 1.550 -0.856 1.692
C2 0.685 -1.297 0.981
O3 0.402 -2.652 1.020
C4 -0.114 -0.501 0.037
C5 0.057 0.762 -0.145
C6 -0.721 1.623 -1.111
F7 0.079 2.163 -2.083
F8 -1.308 2.617 -0.445
H9 0.862 -3.010 1.659
H10 -0.864 -1.051 -0.578
H11 0.856 1.397 0.474
H12 -1.487 1.067 -1.584

Forces:
O1 -0.176 0.296 -0.141
C2 0.861 -1.283 1.114
O3 -4.385 4.245 -5.937
C4 -1.519 -3.347 -0.905
C5 2.556 4.881 0.934
C6 0.730 -0.826 0.045
F7 -0.140 -0.210 0.637
F8 -0.091 0.827 0.409
H9 3.973 -2.722 5.229
H10 0.643 0.395 0.633
H11 -1.731 -1.671 -1.302
H12 -0.721 -0.586 -0.717